Conformers, calculated (isolated molecules, atoms numbered as in the SMILES, hydrogens last, ±0.004 eV)

**CC(=O)N[C@@H]1C[C@H](N)[C@H](O)CS1**

conformer: shape | relative energy (eV)
1: C1-C2-N4-C5 -177°; C2-N4-C5-C6 -140°; C6-C7-N8-H21 -76°; C7-C9-O10-H24 -86°; N4 on C5 equatorial; N8 on C7 equatorial; O10 on C9 axial | 0.000
2: C1-C2-N4-C5 177°; C2-N4-C5-C6 -86°; C6-C7-N8-H21 45°; C7-C9-O10-H24 38°; N4 on C5 equatorial; N8 on C7 equatorial; O10 on C9 axial; hydrogen bond O10-H···N8 2.18 Å | 0.040
3: C1-C2-N4-C5 13°; C2-N4-C5-C6 -158°; C6-C7-N8-H21 -76°; C7-C9-O10-H24 -86°; N4 on C5 equatorial; N8 on C7 equatorial; O10 on C9 axial | 0.074
4: C1-C2-N4-C5 172°; C2-N4-C5-C6 60°; C6-C7-N8-H21 -71°; C7-C9-O10-H24 -81°; N4 on C5 equatorial; N8 on C7 equatorial; O10 on C9 axial | 0.114
5: C1-C2-N4-C5 174°; C2-N4-C5-C6 57°; C6-C7-N8-H21 -69°; C7-C9-O10-H24 -81°; N4 on C5 equatorial; N8 on C7 equatorial; O10 on C9 axial | 0.114

**CC(=O)N[C@@H]1C[C@@H]2[C@@H](CCC[C@H]2C(=O)Nc2ccnnn2)[C@H](N)C1**

1: C1-C2-N4-C5 176°; C2-N4-C5-C6 -76°; C11-C12-C13-O14 40°; C12-C13-N15-C16 -173°; C13-N15-C16-C17 -3°; hydrogen bond N4-H···N23 2.16 Å | 0.000
2: C1-C2-N4-C5 -178°; C2-N4-C5-C6 -156°; C11-C12-C13-O14 86°; C12-C13-N15-C16 173°; C13-N15-C16-C17 3° | 0.137
3: C1-C2-N4-C5 179°; C2-N4-C5-C6 -162°; C11-C12-C13-O14 101°; C12-C13-N15-C16 176°; C13-N15-C16-C17 0° | 0.211
4: C1-C2-N4-C5 9°; C2-N4-C5-C6 -150°; C11-C12-C13-O14 85°; C12-C13-N15-C16 1°; C13-N15-C16-C17 -171°; N4 on C5 equatorial; C12 on C7 axial; C9 on C8 equatorial; N23 on C22 equatorial; C6 on C7 equatorial; C22 on C8 axial; C13 on C12 equatorial | 0.221
5: C1-C2-N4-C5 -178°; C2-N4-C5-C6 -76°; C11-C12-C13-O14 57°; C12-C13-N15-C16 -177°; C13-N15-C16-C17 2° | 0.261

**CC(=O)N[C@@H]1C[C@@H]2[C@H](CCC[C@@H]2C(=O)Nc2ccnnn2)[C@@H](N)C1**

1: C1-C2-N4-C5 -177°; C2-N4-C5-C6 -78°; C11-C12-C13-O14 -92°; C12-C13-N15-C16 -174°; C13-N15-C16-C17 -4°; N4 on C5 axial; C12 on C7 equatorial; C9 on C8 equatorial; N23 on C22 equatorial; C6 on C7 equatorial; C22 on C8 equatorial; C13 on C12 axial | 0.000
2: C1-C2-N4-C5 179°; C2-N4-C5-C6 -160°; C11-C12-C13-O14 -90°; C12-C13-N15-C16 -174°; C13-N15-C16-C17 -3°; N4 on C5 axial; C12 on C7 equatorial; C9 on C8 equatorial; N23 on C22 equatorial; C6 on C7 equatorial; C22 on C8 equatorial; C13 on C12 axial | 0.024
3: C1-C2-N4-C5 176°; C2-N4-C5-C6 -161°; C11-C12-C13-O14 161°; C12-C13-N15-C16 -176°; C13-N15-C16-C17 -2° | 0.271
4: C1-C2-N4-C5 178°; C2-N4-C5-C6 71°; C11-C12-C13-O14 122°; C12-C13-N15-C16 -176°; C13-N15-C16-C17 -5°; N4 on C5 axial; C12 on C7 equatorial; C9 on C8 equatorial; N23 on C22 equatorial; C6 on C7 equatorial; C22 on C8 equatorial; C13 on C12 axial | 0.279
5: C1-C2-N4-C5 -177°; C2-N4-C5-C6 -79°; C11-C12-C13-O14 124°; C12-C13-N15-C16 -175°; C13-N15-C16-C17 -4° | 0.303

**CC(=O)N[C@@H]1C[C@@H](N)NCC[C@@H]2CC[C@]21C(=O)C1CCCC1**

1: C1-C2-N4-C5 -179°; C2-N4-C5-C6 -129°; C6-C7-N8-H31 -167°; C14-C15-C16-O17 108°; C15-C16-C18-C19 -135° | 0.000
2: C1-C2-N4-C5 175°; C2-N4-C5-C6 -135°; C6-C7-N8-H31 -50°; C14-C15-C16-O17 -124°; C15-C16-C18-C19 128° | 0.071
3: C1-C2-N4-C5 177°; C2-N4-C5-C6 -90°; C6-C7-N8-H31 -75°; C14-C15-C16-O17 107°; C15-C16-C18-C19 107°; hydrogen bond N4-H···O17 2.11 Å; hydrogen bond N8-H···O3 2.23 Å | 0.087
4: C1-C2-N4-C5 -178°; C2-N4-C5-C6 -122°; C6-C7-N8-H31 58°; C14-C15-C16-O17 -80°; C15-C16-C18-C19 171° | 0.123
5: C1-C2-N4-C5 178°; C2-N4-C5-C6 -82°; C6-C7-N8-H31 59°; C14-C15-C16-O17 61°; C15-C16-C18-C19 -150°; hydrogen bond N4-H···O17 2.10 Å | 0.212

**CC(=O)N[C@@H]1C[C@@H](N)NCC[C@H]2CC[C@@]21C(=O)C1CCCC1**

1: C1-C2-N4-C5 -179°; C2-N4-C5-C6 -151°; C6-C7-N8-H31 76°; C14-C15-C16-O17 89°; C15-C16-C18-C19 127° | 0.000
2: C1-C2-N4-C5 178°; C2-N4-C5-C6 -150°; C6-C7-N8-H31 77°; C14-C15-C16-O17 89°; C15-C16-C18-C19 127° | 0.001
3: C1-C2-N4-C5 180°; C2-N4-C5-C6 -168°; C6-C7-N8-H31 67°; C14-C15-C16-O17 -172°; C15-C16-C18-C19 -116°; hydrogen bond N8-H···O17 2.29 Å | 0.029
4: C1-C2-N4-C5 173°; C2-N4-C5-C6 -125°; C6-C7-N8-H31 -168°; C14-C15-C16-O17 -113°; C15-C16-C18-C19 -119° | 0.079
5: C1-C2-N4-C5 -172°; C2-N4-C5-C6 -162°; C6-C7-N8-H31 -60°; C14-C15-C16-O17 8°; C15-C16-C18-C19 116° | 0.125

**CC(=O)N[C@@H]1C[C@@H](N)NCC[C@H]2CC[C@]21C(=O)C1CCCC1**

1: C1-C2-N4-C5 -177°; C2-N4-C5-C6 -124°; C6-C7-N8-H31 57°; C14-C15-C16-O17 96°; C15-C16-C18-C19 147°; hydrogen bond N4-H···O17 2.21 Å | 0.000
2: C1-C2-N4-C5 177°; C2-N4-C5-C6 -91°; C6-C7-N8-H31 43°; C14-C15-C16-O17 99°; C15-C16-C18-C19 -159°; hydrogen bond N4-H···O17 2.01 Å | 0.066
3: C1-C2-N4-C5 174°; C2-N4-C5-C6 -76°; C6-C7-N8-H31 -147°; C14-C15-C16-O17 95°; C15-C16-C18-C19 -84°; hydrogen bond N4-H···O17 2.10 Å | 0.076
4: C1-C2-N4-C5 173°; C2-N4-C5-C6 -89°; C6-C7-N8-H31 -69°; C14-C15-C16-O17 -148°; C15-C16-C18-C19 -104°; hydrogen bond N8-H···O3 2.20 Å | 0.150
5: C1-C2-N4-C5 173°; C2-N4-C5-C6 -77°; C6-C7-N8-H31 -47°; C14-C15-C16-O17 110°; C15-C16-C18-C19 142°; hydrogen bond N4-H···O17 2.17 Å; hydrogen bond N8-H···O3 2.29 Å | 0.194